Conformers (computed, isolated molecules, atoms numbered as in the SMILES, hydrogens last, from a machine-learned potential, ±0.1 kcal/mol)

**NC(=O)c1cc2ccncc2nc1C[C@@H]1CC[C@H]2CNCC[C@H]2C1**

conformer: shape, ΔE (kcal/mol)
1: H25-N1-C2-O3 -164°; N1-C2-C4-C5 48°; N12-C13-C14-C15 -112°; C13-C14-C15-C16 -179°; C14 on C15 equatorial; C19 on C18 equatorial; C22 on C23 axial; C17 on C18 axial; C24 on C23 equatorial, 0.00
2: H25-N1-C2-O3 6°; N1-C2-C4-C5 -46°; N12-C13-C14-C15 108°; C13-C14-C15-C16 -64°; C14 on C15 equatorial; C19 on C18 equatorial; C22 on C23 axial; C17 on C18 axial; C24 on C23 equatorial, 0.17
3: H25-N1-C2-O3 -164°; N1-C2-C4-C5 44°; N12-C13-C14-C15 90°; C13-C14-C15-C16 -69°; C14 on C15 equatorial; C19 on C18 equatorial; C22 on C23 axial; C17 on C18 axial; C24 on C23 equatorial, 0.49
4: H25-N1-C2-O3 163°; N1-C2-C4-C5 -46°; N12-C13-C14-C15 78°; C13-C14-C15-C16 -172°; C14 on C15 equatorial; C19 on C18 equatorial; C22 on C23 axial; C17 on C18 axial; C24 on C23 equatorial, 0.68
5: H25-N1-C2-O3 -165°; N1-C2-C4-C5 50°; N12-C13-C14-C15 18°; C13-C14-C15-C16 -168°; C14 on C15 equatorial; C19 on C18 equatorial; C22 on C23 axial; C17 on C18 axial; C24 on C23 equatorial, 1.57

**NC(=O)c1ccc(C#C[C@@H]2CCCC[C@@H]3CC[C@@H]32)cc1O**

1: H22-N1-C2-O3 -7°; N1-C2-C4-C5 6°; C19-C20-O21-H42 178°; hydrogen bond O21-H···O3 1.68 Å, 0.00
2: H22-N1-C2-O3 164°; N1-C2-C4-C5 -7°; C19-C20-O21-H42 -177°; hydrogen bond O21-H···O3 1.68 Å, 1.59
3: H22-N1-C2-O3 -8°; N1-C2-C4-C5 7°; C19-C20-O21-H42 177°; hydrogen bond O21-H···O3 1.68 Å, 2.13
4: H22-N1-C2-O3 -7°; N1-C2-C4-C5 7°; C19-C20-O21-H42 177°; hydrogen bond O21-H···O3 1.68 Å, 2.99
5: H22-N1-C2-O3 -163°; N1-C2-C4-C5 7°; C19-C20-O21-H42 177°; hydrogen bond O21-H···O3 1.68 Å, 3.91

**NC(=O)c1ccc(C#C[C@@H]2CCCC[C@H]3CC[C@@H]32)cc1O**

1: H22-N1-C2-O3 -8°; N1-C2-C4-C5 7°; C19-C20-O21-H42 177°; hydrogen bond O21-H···O3 1.68 Å, 0.00
2: H22-N1-C2-O3 8°; N1-C2-C4-C5 -7°; C19-C20-O21-H42 -177°; hydrogen bond O21-H···O3 1.68 Å, 0.10
3: H22-N1-C2-O3 -7°; N1-C2-C4-C5 7°; C19-C20-O21-H42 177°; hydrogen bond O21-H···O3 1.68 Å, 0.10
4: H22-N1-C2-O3 -7°; N1-C2-C4-C5 7°; C19-C20-O21-H42 177°; hydrogen bond O21-H···O3 1.68 Å, 0.31
5: H22-N1-C2-O3 8°; N1-C2-C4-C5 -7°; C19-C20-O21-H42 -177°; hydrogen bond O21-H···O3 1.68 Å, 0.34